Bond strengths (computed, isolated molecules, 298.15 K, from a machine-learned potential, ±0.6 kcal/mol)

O=C(Cl)C(=O)c1ccc(C(F)(F)F)cc1

bond: radicals formed, bond dissociation enthalpy (kcal/mol)
- C-C: O=[C]Cl + O=[C]c1ccc(C(F)(F)F)cc1, 71.3
- C-Cl: O=[C]C(=O)c1ccc(C(F)(F)F)cc1 + [Cl], 78.0
- C-C: O=[C]C(=O)Cl + FC(F)(F)c1cc[c]cc1, 96.7
- C-C: O=C(Cl)C(=O)c1cc[c]cc1 + F[C](F)F, 109.0
- C-H: O=C(Cl)C(=O)c1[c]cc(C(F)(F)F)cc1 + [H], 113.3
- C-H: O=C(Cl)C(=O)c1c[c]c(C(F)(F)F)cc1 + [H], 114.6
- C-F: O=C(Cl)C(=O)c1ccc([C](F)F)cc1 + [F], 115.7

C#CCOC(=O)CC(=O)O

- C-O: C#C[CH2] + [O]C(=O)CC(=O)O, 76.3
- C-C: C#CCOC([CH2])=O + O=[C]O, 86.3
- C-C: C#CCO[C]=O + [CH2]C(=O)O, 87.5
- C-H: C#C[CH]OC(=O)CC(=O)O + [H], 88.2
- C-H: C#CCOC(=O)[CH]C(=O)O + [H], 93.3
- C-O: C#CC[O] + O=[C]CC(=O)O, 100.5
- C-O: C#CCOC(=O)C[C]=O + [OH], 109.5
- O-H: C#CCOC(=O)CC([O])=O + [H], 111.1
- C-C: [C]#C + [CH2]OC(=O)CC(=O)O, 121.6
- C-H: [C]#CCOC(=O)CC(=O)O + [H], 134.0